Enthalpies of homolysis, computed (isolated molecules, 298.15 K, some bonds left out, ±0.02 eV):

**CC(=O)NCF**

bond: radicals formed | enthalpy of homolysis (eV)
C-C: methyl radical, [CH3] + O=[C]NCF | 3.862
C-N: acetyl radical, C[C]=O + [NH]CF | 4.129
C-H: [CH2]C(=O)NCF + hydrogen atom, [H] | 4.268
C-H: CC(=O)N[CH]F + hydrogen atom, [H] | 4.292
C-N: CC([NH])=O + [CH2]F | 4.363
C-F: [CH2]NC(C)=O + fluorine atom, [F] | 4.740
N-H: CC(=O)[N]CF + hydrogen atom, [H] | 4.748

**CC(=O)NCN(C)C**

C-N: [CH2]NC(C)=O + C[N]C | 3.282
C-N: C[N]CNC(C)=O + methyl radical, [CH3] | 3.442
C-C: methyl radical, [CH3] + CN(C)CN[C]=O | 3.797
C-N: CC([NH])=O + [CH2]N(C)C | 3.897
C-H: [CH2]N(C)CNC(C)=O + hydrogen atom, [H] | 3.984
C-H: CC(=O)N[CH]N(C)C + hydrogen atom, [H] | 4.050
C-N: acetyl radical, C[C]=O + CN(C)C[NH] | 4.187
C-H: [CH2]C(=O)NCN(C)C + hydrogen atom, [H] | 4.267
N-H: CC(=O)[N]CN(C)C + hydrogen atom, [H] | 4.648

**CC(=O)NCNC(=O)CBr**

C-Br: [CH2]C(=O)NCNC(C)=O + bromine atom, [Br] | 2.834
C-C: CC(=O)NCN[C]=O + [CH2]Br | 3.771
C-C: methyl radical, [CH3] + O=[C]NCNC(=O)CBr | 3.884
C-H: CC(=O)N[CH]NC(=O)CBr + hydrogen atom, [H] | 3.969
C-N: CC([NH])=O + [CH2]NC(=O)CBr | 4.027
C-H: CC(=O)NCNC(=O)[CH]Br + hydrogen atom, [H] | 4.067
C-N: [CH2]NC(C)=O + [NH]C(=O)CBr | 4.146
C-H: [CH2]C(=O)NCNC(=O)CBr + hydrogen atom, [H] | 4.264
C-N: acetyl radical, C[C]=O + [NH]CNC(=O)CBr | 4.277
C-N: CC(=O)NC[NH] + O=[C]CBr | 4.315
N-H: CC(=O)[N]CNC(=O)CBr + hydrogen atom, [H] | 4.784
N-H: CC(=O)NC[N]C(=O)CBr + hydrogen atom, [H] | 4.843

**CC(=O)NCNC(=O)CC#N**

C-C: CC(=O)NCN[C]=O + [CH2]C#N | 3.481
C-C: methyl radical, [CH3] + N#CCC(=O)NCN[C]=O | 3.889
C-H: CC(=O)NCNC(=O)[CH]C#N + hydrogen atom, [H] | 3.960
C-H: CC(=O)N[CH]NC(=O)CC#N + hydrogen atom, [H] | 3.984
C-N: CC([NH])=O + [CH2]NC(=O)CC#N | 4.019
C-N: [CH2]NC(C)=O + N#CCC([NH])=O | 4.178
C-H: [CH2]C(=O)NCNC(=O)CC#N + hydrogen atom, [H] | 4.264
C-N: acetyl radical, C[C]=O + N#CCC(=O)NC[NH] | 4.271
C-N: CC(=O)NC[NH] + N#CC[C]=O | 4.437
N-H: CC(=O)[N]CNC(=O)CC#N + hydrogen atom, [H] | 4.794
N-H: CC(=O)NC[N]C(=O)CC#N + hydrogen atom, [H] | 4.909
C-C: [CH2]C(=O)NCNC(C)=O + [C]#N | 4.990

**CC(=O)NCNC(=O)CC(F)(F)F**

C-C: CC(=O)NCN[C]=O + [CH2]C(F)(F)F | 3.857
C-C: methyl radical, [CH3] + O=[C]NCNC(=O)CC(F)(F)F | 3.905
C-H: CC(=O)N[CH]NC(=O)CC(F)(F)F + hydrogen atom, [H] | 4.021
C-N: CC([NH])=O + [CH2]NC(=O)CC(F)(F)F | 4.059
C-C: [CH2]C(=O)NCNC(C)=O + F[C](F)F | 4.100
C-N: [CH2]NC(C)=O + [NH]C(=O)CC(F)(F)F | 4.140
C-H: [CH2]C(=O)NCNC(=O)CC(F)(F)F + hydrogen atom, [H] | 4.268
C-N: acetyl radical, C[C]=O + [NH]CNC(=O)CC(F)(F)F | 4.285
C-H: CC(=O)NCNC(=O)[CH]C(F)(F)F + hydrogen atom, [H] | 4.361
C-N: CC(=O)NC[NH] + O=[C]CC(F)(F)F | 4.362
N-H: CC(=O)NC[N]C(=O)CC(F)(F)F + hydrogen atom, [H] | 4.841
C-F: CC(=O)NCNC(=O)C[C](F)F + fluorine atom, [F] | 5.500

**CC(=O)NCNC(=O)CCc1ccccc1**

C-C: [CH2]C(=O)NCNC(C)=O + benzyl radical, [CH2]c1ccccc1 | 3.309
C-H: CC(=O)NCNC(=O)C[CH]c1ccccc1 + hydrogen atom, [H] | 3.816
C-C: methyl radical, [CH3] + O=[C]NCNC(=O)CCc1ccccc1 | 3.898
C-C: CC(=O)NCN[C]=O + [CH2]Cc1ccccc1 | 3.978
C-H: CC(=O)N[CH]NC(=O)CCc1ccccc1 + hydrogen atom, [H] | 4.108
C-N: CC([NH])=O + [CH2]NC(=O)CCc1ccccc1 | 4.116
C-H: CC(=O)NCNC(=O)[CH]Cc1ccccc1 + hydrogen atom, [H] | 4.146
C-N: [CH2]NC(C)=O + [NH]C(=O)CCc1ccccc1 | 4.159
C-H: [CH2]C(=O)NCNC(=O)CCc1ccccc1 + hydrogen atom, [H] | 4.265
C-N: acetyl radical, C[C]=O + [NH]CNC(=O)CCc1ccccc1 | 4.344
C-N: CC(=O)NC[NH] + O=[C]CCc1ccccc1 | 4.393
C-C: [CH2]CC(=O)NCNC(C)=O + phenyl radical, [c]1ccccc1 | 4.564
N-H: CC(=O)NC[N]C(=O)CCc1ccccc1 + hydrogen atom, [H] | 4.769
N-H: CC(=O)[N]CNC(=O)CCc1ccccc1 + hydrogen atom, [H] | 4.775
C-H: CC(=O)NCNC(=O)CCc1c[c]ccc1 + hydrogen atom, [H] | 4.865
C-H: CC(=O)NCNC(=O)CCc1[c]cccc1 + hydrogen atom, [H] | 4.869
C-H: CC(=O)NCNC(=O)CCc1cc[c]cc1 + hydrogen atom, [H] | 4.889

**CC(=O)NCNC(=O)CN**

C-C: CC(=O)NCN[C]=O + [CH2]N | 3.601
C-N: [CH2]C(=O)NCNC(C)=O + amino radical, [NH2] | 3.619
C-H: CC(=O)NCNC(=O)[CH]N + hydrogen atom, [H] | 3.708
C-C: methyl radical, [CH3] + NCC(=O)NCN[C]=O | 3.857
C-N: CC([NH])=O + [CH2]NC(=O)CN | 4.013
C-H: CC(=O)N[CH]NC(=O)CN + hydrogen atom, [H] | 4.065
C-N: [CH2]NC(C)=O + [NH]C(=O)CN | 4.118
C-H: [CH2]C(=O)NCNC(=O)CN + hydrogen atom, [H] | 4.263
C-N: acetyl radical, C[C]=O + [NH]CNC(=O)CN | 4.287
C-N: CC(=O)NC[NH] + NC[C]=O | 4.325
N-H: CC(=O)NCNC(=O)C[NH] + hydrogen atom, [H] | 4.338
N-H: CC(=O)[N]CNC(=O)CN + hydrogen atom, [H] | 4.779
N-H: CC(=O)NC[N]C(=O)CN + hydrogen atom, [H] | 4.849

**CC(=O)NCNC(=O)CNC(C)=O**

C-C: CC(=O)NCN[C]=O + [CH2]NC(C)=O | 3.689
C-H: CC(=O)N[CH]C(=O)NCNC(C)=O + hydrogen atom, [H] | 3.723
C-C: methyl radical, [CH3] + CC(=O)NCC(=O)NCN[C]=O | 3.894
C-C: CC(=O)NCNC(=O)CN[C]=O + methyl radical, [CH3] | 3.940
C-H: CC(=O)N[CH]NC(=O)CNC(C)=O + hydrogen atom, [H] | 3.982
C-N: CC([NH])=O + [CH2]NC(=O)CNC(C)=O | 4.059
C-N: [CH2]C(=O)NCNC(C)=O + CC([NH])=O | 4.099
C-N: [CH2]NC(C)=O + CC(=O)NCC([NH])=O | 4.189
C-N: CC(=O)NCNC(=O)C[NH] + acetyl radical, C[C]=O | 4.231
C-H: [CH2]C(=O)NCNC(=O)CNC(C)=O + hydrogen atom, [H] | 4.304
C-H: [CH2]C(=O)NCC(=O)NCNC(C)=O + hydrogen atom, [H] | 4.345
C-N: acetyl radical, C[C]=O + CC(=O)NCC(=O)NC[NH] | 4.360
C-N: CC(=O)NC[NH] + CC(=O)NC[C]=O | 4.476
N-H: CC(=O)[N]CC(=O)NCNC(C)=O + hydrogen atom, [H] | 4.725
N-H: CC(=O)NC[N]C(=O)CNC(C)=O + hydrogen atom, [H] | 4.750
N-H: CC(=O)[N]CNC(=O)CNC(C)=O + hydrogen atom, [H] | 4.775